Conformers of O=C(O)CCOCC1CCCC1 (computed, gas phase, atoms numbered as in the SMILES, hydrogens last, machine-learned potential, ±0.1 kcal/mol)

| conformer | shape | energy above the lowest (kcal/mol) |
| --- | --- | --- |
| 1 | O1-C2-O3-H13 0°; O1-C2-C4-C5 -32°; C2-C4-C5-O6 -69°; C4-C5-O6-C7 174°; C5-O6-C7-C8 -179° | 0.00 |
| 2 | O1-C2-O3-H13 0°; O1-C2-C4-C5 -31°; C2-C4-C5-O6 -70°; C4-C5-O6-C7 172°; C5-O6-C7-C8 179° | 0.06 |
| 3 | O1-C2-O3-H13 0°; O1-C2-C4-C5 0°; C2-C4-C5-O6 -180°; C4-C5-O6-C7 -180°; C5-O6-C7-C8 -179° | 0.23 |
| 4 | O1-C2-O3-H13 -1°; O1-C2-C4-C5 132°; C2-C4-C5-O6 -59°; C4-C5-O6-C7 175°; C5-O6-C7-C8 -179° | 0.46 |
| 5 | O1-C2-O3-H13 0°; O1-C2-C4-C5 2°; C2-C4-C5-O6 180°; C4-C5-O6-C7 -178°; C5-O6-C7-C8 179° | 0.67 |